Enthalpies of isomers, calculated (gas phase, 298.15 K, ±0.6 kcal/mol)

C12H10F3N:

{"isomer": "CCc1ccc2ccc(C(F)(F)F)cc2n1", "enthalpy_above_the_lowest_of_these_kcal_per_mol": 0.0}
{"isomer": "CNc1ccc2cc(C(F)(F)F)ccc2c1", "enthalpy_above_the_lowest_of_these_kcal_per_mol": 3.0}
{"isomer": "NCc1ccc2cccc(C(F)(F)F)c2c1", "enthalpy_above_the_lowest_of_these_kcal_per_mol": 3.9}
{"isomer": "Cc1ccc(-c2ccc(C(F)(F)F)cc2)[nH]1", "enthalpy_above_the_lowest_of_these_kcal_per_mol": 5.8}
{"isomer": "FC(F)(F)c1ccc2c(C3CC3)c[nH]c2c1", "enthalpy_above_the_lowest_of_these_kcal_per_mol": 23.1}
{"isomer": "FC(F)(F)c1ccc(C2C=CNC=C2)cc1", "enthalpy_above_the_lowest_of_these_kcal_per_mol": 26.8}
{"isomer": "CC#CC/N=C/c1ccc(C(F)(F)F)cc1", "enthalpy_above_the_lowest_of_these_kcal_per_mol": 58.5}
{"isomer": "CC#CN1C[C@H]1c1ccc(C(F)(F)F)cc1", "enthalpy_above_the_lowest_of_these_kcal_per_mol": 78.8}

C9H17NO:

{"isomer": "CC(C)CC(=O)NCC1CC1", "enthalpy_above_the_lowest_of_these_kcal_per_mol": 0.0}
{"isomer": "CC(C)CNC(=O)CC1CC1", "enthalpy_above_the_lowest_of_these_kcal_per_mol": 0.0}